Conformers (computed, gas phase, atoms numbered as in the SMILES, hydrogens last, from a machine-learned potential, ±0.4 kJ/mol)

**C[S@@](=O)[C@@H]1C(=O)NC(=O)[C@@H]1C(C)(C)C**

conformer	shape	relative energy (kJ/mol)
1	C1-S2-C4-C5 -68°; C8-C10-C11-C12 -50°	0.0
2	C1-S2-C4-C5 -65°; C8-C10-C11-C12 -56°	17.8
3	C1-S2-C4-C5 59°; C8-C10-C11-C12 -56°	18.3

**C[S@@](=O)[C@@H]1C(=O)NC(=O)[C@H]1C(F)F**

conformer	shape	relative energy (kJ/mol)
1	C1-S2-C4-C5 -63°; C8-C10-C11-F12 64°	0.0
2	C1-S2-C4-C5 45°; C8-C10-C11-F12 178°	5.5
3	C1-S2-C4-C5 49°; C8-C10-C11-F12 -62°	12.0
4	C1-S2-C4-C5 -62°; C8-C10-C11-F12 56°	13.8
5	C1-S2-C4-C5 -168°; C8-C10-C11-F12 65°	20.2

**C[S@@](=O)[C@H]1C(=O)NC(=O)[C@H]1C(F)F**

conformer	shape	relative energy (kJ/mol)
1	C1-S2-C4-C5 74°; C8-C10-C11-F12 55°	0.0
2	C1-S2-C4-C5 149°; C8-C10-C11-F12 172°	7.6
3	C1-S2-C4-C5 61°; C8-C10-C11-F12 66°	8.0
4	C1-S2-C4-C5 -31°; C8-C10-C11-F12 65°	10.8
5	C1-S2-C4-C5 62°; C8-C10-C11-F12 -54°	19.5

**C[S@@](=O)[C@@H]1C(=O)NC(=O)[C@@H]1C(N)=O**

conformer	shape	relative energy (kJ/mol)
1	C1-S2-C4-C5 -44°; C8-C10-C11-N12 27°; C10-C11-N12-H20 -176°; hydrogen bond N12-H···O9 2.01 Å	0.0
2	C1-S2-C4-C5 51°; C8-C10-C11-N12 155°; C10-C11-N12-H20 173°; hydrogen bond N12-H···O3 2.04 Å	18.6
3	C1-S2-C4-C5 173°; C8-C10-C11-N12 62°; C10-C11-N12-H20 -172°; hydrogen bond N12-H···O9 2.25 Å	26.3